Relaxed molecules, computed positions (Å). Atoms in the order of the SMILES, hydrogens last

atom  x (Å)  y (Å)  z (Å)
C1    0.66   3.24   -0.34
C2    1.79   2.62   0.01
C3    2.07   1.19   -0.32
S4    2.23   0.16   1.18
S5    0.39   0.21   2.02
C6    -0.39  -1.30  1.39
C7    -0.67  -1.33  -0.11
C8    -1.65  -0.25  -0.53
C9    -1.19  -2.71  -0.49
H10   -0.10  2.74   -0.92
H11   0.49   4.27   -0.07
H12   2.54   3.13   0.59
H13   3.04   1.08   -0.80
H14   1.31   0.77   -0.97
H15   0.24   -2.14  1.68
H16   -1.33  -1.37  1.95
H17   0.28   -1.18  -0.62
H18   -1.80  -0.25  -1.60
H19   -2.62  -0.41  -0.05
H20   -1.30  0.74   -0.23
H21   -0.48  -3.50  -0.23
H22   -2.13  -2.92  0.02
H23   -1.38  -2.77  -1.57

Bonds of each atom but hydrogen, with their lengths:
C1: C2 1.34, H10 1.08, H11 1.08
C2: C1 1.34, C3 1.49, H12 1.08
C3: C2 1.49, S4 1.83, H13 1.09, H14 1.08
S4: C3 1.83, S5 2.02
S5: S4 2.02, C6 1.81
C6: S5 1.81, C7 1.53, H15 1.09, H16 1.10
C7: C6 1.53, C8 1.52, C9 1.52, H17 1.09
C8: C7 1.52, H18 1.08, H19 1.09, H20 1.09
C9: C7 1.52, H21 1.09, H22 1.09, H23 1.10

Double bond: C1=C2

SMILES: C=CCSSCC(C)C

atom  x (Å)  y (Å)  z (Å)
C1    2.56   -1.36  2.15
C2    1.59   -0.25  1.76
C3    0.84   -0.59  0.48
C4    -0.16  0.47   0.09
O5    0.56   1.66   -0.22
C6    -0.95  0.07   -1.15
O7    -0.16  -0.01  -2.27
O8    -1.95  1.12   -1.30
C9    -3.10  0.75   -1.88
F10   -2.94  0.19   -3.07
F11   -3.86  1.83   -2.02
F12   -3.78  -0.13  -1.13
H13   3.30   -1.52  1.36
H14   2.04   -2.30  2.32
H15   3.10   -1.10  3.06
H16   0.87   -0.09  2.57
H17   2.12   0.68   1.62
H18   1.54   -0.74  -0.34
H19   0.30   -1.54  0.61
H20   -0.87  0.65   0.90
H21   -0.08  2.38   -0.29
H22   -1.46  -0.88  -1.02
H23   0.47   0.72   -2.22

Bonds of each atom but hydrogen, with their lengths:
C1: C2 1.52, H13 1.09, H14 1.09, H15 1.09
C2: C1 1.52, C3 1.52, H16 1.10, H17 1.08
C3: C2 1.52, C4 1.51, H18 1.09, H19 1.10
C4: C3 1.51, O5 1.42, C6 1.52, H20 1.09
O5: C4 1.42, H21 0.97
C6: C4 1.52, O7 1.37, O8 1.46, H22 1.09
O7: C6 1.37, H23 0.97
O8: C6 1.46, C9 1.34
C9: O8 1.34, F10 1.32, F11 1.33, F12 1.34
F10: C9 1.32
F11: C9 1.33
F12: C9 1.34

C4 [C@@H]: H20, O5, C6 clockwise seen from C3
C6 [C@H]: H22, O7, O8 anticlockwise seen from C4

SMILES: CCC[C@@H](O)[C@H](O)OC(F)(F)F